## Computed tautomers (isolated molecules, 298.15 K, ±2 kJ/mol)

{"tautomer_a": "C=C1C=Cc2ccc(OC)cc2N1", "tautomer_b": "COc1ccc2ccc(C)nc2c1", "delta_h_a_to_b_kj_per_mol": -68, "delta_g_a_to_b_kj_per_mol": -70, "b_at_equilibrium": ">99"}